Enthalpies of isomers, computed (gas phase, 298.15 K, ±1.1 kJ/mol):

C8H13NO2

isomer: ΔH relative to the lowest isomer listed (kJ/mol)
- CC(=O)[C@H]1C[C@H](N)CCC1=O: 0.0
- CC(=O)[C@H]1C[C@@H](N)CCC1=O: 0.5

C14H20F3N5O

- C[C@](N)(c1cccnc1)[C@H](N)NC(=O)[C@H]1CN[C@H](C(F)(F)F)C1: 0.0
- C[C@](N)(c1cccnc1)[C@H](N)NC(=O)[C@@H]1CN[C@@H](C(F)(F)F)C1: 3.8
- C[C@](N)(c1cccnc1)[C@H](N)NC(=O)[C@@H]1CN[C@H](C(F)(F)F)C1: 10.8
- C[C@](N)(c1cccnc1)[C@@H](N)NC(=O)[C@H]1CN[C@@H](C(F)(F)F)C1: 11.3